# Calculated geometry of CCO[C@H]1S[C@H](N(C)C2(C=O)CCOCC2)[C@H]2SCC[C@H]21, C15H25NO3S2 (isolated molecules, Å, at the energy minimum)

46
CCO[C@H]1S[C@H](N(C)C2(C=O)CCOCC2)[C@H]2SCC[C@H]21 C15H25NO3S2
C 0.1292 -4.2394 0.7279
C -0.8558 -3.2501 1.2987
O -1.3536 -2.4631 0.2260
C -2.2625 -1.4724 0.6263
S -1.4512 -0.1088 1.5190
C -0.7727 0.4424 -0.1272
N -0.1203 1.7190 -0.1662
C -0.8348 2.7809 0.5261
C 1.3353 1.6594 0.0471
C 1.8538 0.8564 -1.1456
O 2.5255 -0.1429 -1.0731
C 1.9504 3.0576 -0.0881
C 3.4403 3.0245 0.2185
O 3.6693 2.5557 1.5306
C 3.2506 1.2057 1.6510
C 1.7584 1.0467 1.3850
C -1.9800 0.3459 -1.0662
S -1.4775 0.0661 -2.7893
C -1.8273 -1.7089 -2.6729
C -3.0708 -1.7981 -1.7985
C -2.8854 -0.8307 -0.6230
H 0.9549 -3.7163 0.2493
H 0.5303 -4.8681 1.5212
H -0.3518 -4.8778 -0.0109
H -1.6940 -3.7597 1.7874
H -0.3789 -2.5987 2.0357
H -3.0238 -1.9005 1.2851
H -0.0571 -0.3288 -0.4101
H -0.6370 2.7982 1.6040
H -1.9030 2.6289 0.3969
H -0.5832 3.7502 0.1046
H 1.5435 1.2749 -2.1193
H 1.7670 3.4502 -1.0918
H 1.4843 3.7325 0.6281
H 3.9762 2.3916 -0.5005
H 3.8598 4.0267 0.1665
H 3.4859 0.9049 2.6694
H 3.8228 0.5808 0.9602
H 1.2013 1.5429 2.1827
H 1.5020 -0.0129 1.4099
H -2.5224 1.2882 -1.0388
H -1.9860 -2.0923 -3.6784
H -0.9881 -2.2273 -2.2148
H -3.2383 -2.8171 -1.4496
H -3.9356 -1.4838 -2.3824
H -3.8495 -0.4325 -0.3103

Rotational constants (GHz): 0.413, 0.193, 0.173